# Computed isomers (gas phase, 298.15 K)

## C11H22 (±0.02 eV)

| isomer | ΔH relative to the lowest isomer listed (eV) |
| --- | --- |
| CC(C)(C)CC(C)(C)C1CC1 | 1.121 |
| CC(C)(C)C(C)(C)CC1CC1 | 1.119 |
| C[C@H](CCC1CC1)C(C)(C)C | 1.075 |
| C[C@H](CCC(C)(C)C)C1CC1 | 0.955 |
| C[C@H]1CCCC[C@H]1C(C)(C)C | 0.040 |
| CC[C@H]1CCCC[C@@H]1C(C)C | 0.000 |

## C15H22N4O2 (±0.013 eV)

| isomer | ΔH relative to the lowest isomer listed (eV) |
| --- | --- |
| NN[C@]1(C(=O)O)CCCCN1/C=C\n1ccc2c1CCC2 | 0.102 |
| NN[C@]1(C(=O)O)CCCCN1/C=C/n1ccc2c1CCC2 | 0.000 |

## C16H23N5O3 (±0.015 eV)

| isomer | ΔH relative to the lowest isomer listed (eV) |
| --- | --- |
| CC[C@]1(C=O)CC[C@@](CCO)(Cn2cc(NC)nn2)c2oncc21 | 0.101 |
| CC[C@]1(C=O)CC[C@](CCO)(Cn2cc(NC)nn2)c2oncc21 | 0.000 |

## C11H16S (±0.01 eV)

| isomer | ΔH relative to the lowest isomer listed (eV) |
| --- | --- |
| C[C@@H]1CC[C@H](c2cccs2)CC1 | 0.077 |
| C[C@@H]1CC[C@@H](c2cccs2)CC1 | 0.000 |

## C18H22N2O (±0.04 eV)

| isomer | ΔH relative to the lowest isomer listed (eV) |
| --- | --- |
| c1c(CO[C@H]2CC[C@@H]3CCC[C@@H]32)c2c(c3cn[nH]c13)CC2 | 1.470 |
| O[C@H](c1cccnc1)[C@H]1CCC[C@@H]1CNc1ccccc1 | 0.069 |
| c1cnc2cc(OC[C@H]3CCC[C@@H]4NCC[C@H]34)ccc2c1 | 0.000 |

## C7H9F2N (±0.009 eV)

| isomer | ΔH relative to the lowest isomer listed (eV) |
| --- | --- |
| C#CCC/C(=N/C)C(F)F | 0.117 |
| C#CCC/C(=N\C)C(F)F | 0.000 |

## C9H10N2O2 (±0.01 eV)

| isomer | ΔH relative to the lowest isomer listed (eV) |
| --- | --- |
| CC(=O)Nc1cccc(/C=N\O)c1 | 0.088 |
| CC(=O)Nc1cccc(/C=N/O)c1 | 0.000 |

## C6H12FOP (±0.008 eV)

| isomer | ΔH relative to the lowest isomer listed (eV) |
| --- | --- |
| CP(C)/C=C\[C@H](O)CF | 0.044 |
| CP(C)/C=C/[C@H](O)CF | 0.000 |